Calculated reaction enthalpies from bond strengths (isolated molecules, 298.15 K, bond dissociation enthalpies in kcal/mol, ±0.5 kcal/mol)

COC1CCCC(F)C1 + water (O) → OC1CCCC(F)C1 + methanol (CO)
Broken: C-O in COC1CCCC(F)C1 86.2, O-H in water (O) 118.6
Formed: C-O in OC1CCCC(F)C1 95.6, O-H in methanol (CO) 104.7
ΔH = 204.8 - 200.3 = 4.5 kcal/mol

CCCN=CC[N+](=O)[O-] + water (O) → CC(O)CN=CC[N+](=O)[O-] + hydrogen ([H][H])
Broken: C-H in CCCN=CC[N+](=O)[O-] 100.0, O-H in water (O) 118.6
Formed: C-O in CC(O)CN=CC[N+](=O)[O-] 97.8, H-H in hydrogen ([H][H]) 104.1
ΔH = 218.6 - 201.9 = 16.7 kcal/mol